A distorted molecule: calculated positions (Å) and forces (eV/Å, ±0.009); atoms in the order of the SMILES, hydrogens last

C/C(CS(C)(=O)=O)=N\O

Energy above the relaxed shape: 0.787 eV

18
positions, forces
C 1.396 -0.191 -1.526 0.879 0.754 -0.562
C 0.386 0.622 -0.773 4.487 -3.046 2.128
C 0.503 0.833 0.739 1.840 -0.389 -1.436
S 0.180 -0.619 1.750 1.929 -0.655 -4.607
C -1.521 -0.813 1.465 -0.519 -3.440 1.059
O 0.962 -1.720 1.165 -1.638 1.326 1.044
O 0.445 -0.178 3.043 0.043 0.345 3.001
N -0.599 1.079 -1.284 -6.282 2.645 -2.782
O -0.787 0.737 -2.661 2.123 -0.769 0.895
H 2.089 -0.589 -0.809 0.435 -0.302 0.070
H 0.965 -1.007 -2.105 -0.152 0.192 0.153
H 1.948 0.481 -2.250 -0.616 -0.713 0.765
H 1.572 1.075 0.964 -0.868 -0.092 0.087
H -0.140 1.639 0.993 -0.518 0.576 0.606
H -2.038 0.055 1.761 -0.564 0.945 0.583
H -1.773 -1.075 0.444 0.402 0.088 -0.199
H -1.786 -1.742 2.114 0.155 1.710 -0.925
H -1.578 1.161 -2.927 -1.135 0.826 0.120